Enthalpies of isomers (calculated, gas phase, 298.15 K)

C15H21N3O2S (±0.04 eV):

isomer                                                             relative enthalpy (eV)
OCC[C@@H]1C[C@H](/C=N/O)S[C@@H]2c3cnccc3CC[C@H]2N1                 2.256
CC(=O)[C@@H]1CCC[C@@](C)(/N=C/c2[nH]cc(/C=N/O)c2C)S1               1.932
CC(=O)[C@@H]1NCCC[C@H]1C(=O)C[C@@H]1[C@H](C#N)C[C@@]2(N)S[C@@H]12  0.931
COC(=O)c1ccnc(N[C@@]23CCCS[C@H]2CNCC3)c1                           0.000

C17H19N3S3 (±0.014 eV):

isomer                                               relative enthalpy (eV)
c1cc2ccc(/N=N/[C@@]34CN[C@H]5CCCC[C@@]53SCS4)cc2s1   1.473
c1cc2ccc(/N=N/[C@@]34CN[C@@H]5CCCC[C@@]53SCS4)cc2s1  0.379
c1cc2ccc(/N=N/[C@@]34CN[C@H]5CCCC[C@]53SCS4)cc2s1    0.000

C7H13NO3S (±0.02 eV):

isomer                         relative enthalpy (eV)
C=C[C@@H](O/C=C\CN)S(C)(=O)=O  0.501
C=C[C@@H](N/C=C\S(C)(=O)=O)OC  0.231
C=C[C@@H](CO)N/C=C\S(C)(=O)=O  0.000